Relaxed molecules, computed positions (Å). Atoms in the order of the SMILES, hydrogens last

F[C@@H](CC1CCC1)c1ccncc1

F1: at (0.759, -1.951, -0.543)
C2: at (-0.057, -0.985, 0.039)
C3: at (0.418, 0.381, -0.420)
C4: at (1.822, 0.685, 0.052)
C5: at (2.054, 0.919, 1.564)
C6: at (3.078, 2.012, 1.187)
C7: at (2.406, 2.092, -0.202)
C8: at (-1.488, -1.252, -0.328)
C9: at (-1.835, -2.021, -1.431)
C10: at (-3.182, -2.189, -1.730)
N11: at (-4.178, -1.651, -1.023)
C12: at (-3.832, -0.916, 0.037)
C13: at (-2.517, -0.691, 0.423)
H14: at (0.069, -1.081, 1.121)
H15: at (-0.273, 1.131, -0.024)
H16: at (0.347, 0.419, -1.510)
H17: at (2.514, -0.074, -0.314)
H18: at (1.164, 1.359, 2.022)
H19: at (2.392, 0.084, 2.173)
H20: at (4.082, 1.599, 1.114)
H21: at (3.107, 2.914, 1.793)
H22: at (1.613, 2.842, -0.212)
H23: at (3.040, 2.231, -1.074)
H24: at (-1.074, -2.488, -2.038)
H25: at (-3.476, -2.788, -2.583)
H26: at (-4.647, -0.490, 0.607)
H27: at (-2.305, -0.092, 1.300)

Bonds of each atom but hydrogen, with their lengths:
F1: C2 1.392
C2: F1 1.392, C3 1.517, C8 1.501, H14 1.094
C3: C2 1.517, C4 1.512, H15 1.094, H16 1.093
C4: C3 1.512, C5 1.547, C7 1.544, H17 1.090
C5: C4 1.547, C6 1.544, H18 1.093, H19 1.087
C6: C5 1.544, C7 1.545, H20 1.088, H21 1.087
C7: C4 1.544, C6 1.545, H22 1.092, H23 1.087
C8: C2 1.501, C9 1.389, C13 1.392
C9: C8 1.389, C10 1.390, H24 1.080
C10: C9 1.390, N11 1.335, H25 1.083
N11: C10 1.335, C12 1.335
C12: N11 1.335, C13 1.389, H26 1.082
C13: C8 1.392, C12 1.389, H27 1.083

Aromatic bonds: C8:C9, C8:C13, C9:C10, C10:N11, N11:C12, C12:C13

C2 [C@@H]: H14, C3, C8 clockwise seen from F1

N#C/C=N\COC(F)(F)F

N1: at (-0.511, -3.193, -1.207)
C2: at (0.173, -2.269, -1.347)
C3: at (1.013, -1.093, -1.469)
N4: at (1.027, -0.147, -0.622)
C5: at (0.164, -0.257, 0.531)
O6: at (0.256, 0.919, 1.316)
C7: at (-0.620, 1.889, 1.004)
F8: at (-0.578, 2.227, -0.285)
F9: at (-1.882, 1.523, 1.259)
F10: at (-0.338, 2.948, 1.734)
H11: at (1.659, -1.043, -2.335)
H12: at (-0.871, -0.442, 0.242)
H13: at (0.507, -1.062, 1.177)

Bonds of each atom but hydrogen, with their lengths:
N1: C2 1.158
C2: N1 1.158, C3 1.450
C3: C2 1.450, N4 1.270, H11 1.082
N4: C3 1.270, C5 1.444
C5: N4 1.444, O6 1.417, H12 1.090, H13 1.088
O6: C5 1.417, C7 1.344
C7: O6 1.344, F8 1.333, F9 1.339, F10 1.317
F8: C7 1.333
F9: C7 1.339
F10: C7 1.317

Double bond: C3=N4
Triple bond: N1#C2

C3=N4 Z: C2 and C5 on the same side

O=C(O)N(CCO)C(F)(F)F

O1: at (-1.675, -0.096, 1.462)
C2: at (-1.521, 0.001, 0.267)
O3: at (-2.457, -0.325, -0.632)
N4: at (-0.373, 0.480, -0.319)
C5: at (0.759, 0.753, 0.571)
C6: at (1.622, -0.471, 0.825)
O7: at (0.873, -1.586, 1.257)
C8: at (-0.173, 0.391, -1.722)
F9: at (-0.218, -0.862, -2.175)
F10: at (1.031, 0.877, -2.019)
F11: at (-1.070, 1.093, -2.403)
H12: at (-3.207, -0.652, -0.122)
H13: at (0.321, 1.105, 1.501)
H14: at (1.356, 1.556, 0.150)
H15: at (2.123, -0.780, -0.091)
H16: at (2.391, -0.195, 1.552)
H17: at (0.216, -1.288, 1.893)

Bonds of each atom but hydrogen, with their lengths:
O1: C2 1.209
C2: O1 1.209, O3 1.338, N4 1.375
O3: C2 1.338, H12 0.964
N4: C2 1.375, C5 1.466, C8 1.420
C5: N4 1.466, C6 1.519, H13 1.087, H14 1.086
C6: C5 1.519, O7 1.411, H15 1.089, H16 1.094
O7: C6 1.411, H17 0.962
C8: N4 1.420, F9 1.333, F10 1.332, F11 1.327
F9: C8 1.333
F10: C8 1.332
F11: C8 1.327

Double bond: O1=C2

FC(F)(F)OC[C@@H](Br)c1ccco1

F1: at (-0.034, 2.678, 2.728)
C2: at (-0.830, 1.885, 2.000)
F3: at (-1.953, 2.532, 1.756)
F4: at (-1.112, 0.823, 2.762)
O5: at (-0.277, 1.543, 0.829)
C6: at (0.991, 0.878, 0.930)
C7: at (1.300, 0.372, -0.463)
Br8: at (3.120, -0.367, -0.376)
C9: at (0.343, -0.631, -0.955)
C10: at (-0.314, -0.771, -2.134)
C11: at (-1.120, -1.945, -2.004)
C12: at (-0.885, -2.423, -0.758)
O13: at (0.005, -1.633, -0.100)
H14: at (0.924, 0.044, 1.627)
H15: at (1.751, 1.582, 1.260)
H16: at (1.360, 1.194, -1.169)
H17: at (-0.236, -0.116, -2.984)
H18: at (-1.783, -2.372, -2.735)
H19: at (-1.251, -3.269, -0.211)

Bonds of each atom but hydrogen, with their lengths:
F1: C2 1.339
C2: F1 1.339, F3 1.319, F4 1.337, O5 1.339
F3: C2 1.319
F4: C2 1.337
O5: C2 1.339, C6 1.435
C6: O5 1.435, C7 1.514, H14 1.089, H15 1.087
C7: C6 1.514, Br8 1.966, C9 1.471, H16 1.085
Br8: C7 1.966
C9: C7 1.471, C10 1.357, O13 1.360
C10: C9 1.357, C11 1.430, H17 1.076
C11: C10 1.430, C12 1.355, H18 1.075
C12: C11 1.355, O13 1.360, H19 1.072
O13: C9 1.360, C12 1.360

Aromatic bonds: C9:C10, C9:O13, C10:C11, C11:C12, C12:O13

C7 [C@@H]: H16, Br8, C9 clockwise seen from C6

NC(=O)/C=C\[C@@H](C=O)Oc1ccccc1

N1: at (-0.904, -3.163, -1.170)
C2: at (-1.017, -2.950, 0.164)
O3: at (-0.487, -3.658, 1.004)
C4: at (-1.818, -1.763, 0.585)
C5: at (-1.727, -0.528, 0.087)
C6: at (-0.863, -0.084, -1.059)
C7: at (-1.658, -0.047, -2.355)
O8: at (-2.152, -1.032, -2.846)
O9: at (-0.400, 1.239, -0.882)
C10: at (0.597, 1.453, 0.038)
C11: at (1.186, 0.454, 0.805)
C12: at (2.204, 0.797, 1.694)
C13: at (2.627, 2.111, 1.824)
C14: at (2.023, 3.101, 1.051)
C15: at (1.013, 2.777, 0.160)
H16: at (-1.491, -2.669, -1.826)
H17: at (-0.439, -4.006, -1.458)
H18: at (-2.440, -1.941, 1.451)
H19: at (-2.305, 0.270, 0.538)
H20: at (-0.028, -0.774, -1.217)
H21: at (-1.741, 0.946, -2.823)
H22: at (0.867, -0.575, 0.742)
H23: at (2.659, 0.018, 2.290)
H24: at (3.415, 2.365, 2.516)
H25: at (2.342, 4.130, 1.139)
H26: at (0.536, 3.530, -0.451)

Bonds of each atom but hydrogen, with their lengths:
N1: C2 1.356, H16 1.009, H17 1.005
C2: N1 1.356, O3 1.220, C4 1.493
O3: C2 1.220
C4: C2 1.493, C5 1.335, H18 1.081
C5: C4 1.335, C6 1.502, H19 1.084
C6: C5 1.502, C7 1.521, O9 1.413, H20 1.095
C7: C6 1.521, O8 1.206, H21 1.101
O8: C7 1.206
O9: C6 1.413, C10 1.373
C10: O9 1.373, C11 1.390, C15 1.393
C11: C10 1.390, C12 1.394, H22 1.079
C12: C11 1.394, C13 1.387, H23 1.081
C13: C12 1.387, C14 1.394, H24 1.079
C14: C13 1.394, C15 1.385, H25 1.081
C15: C10 1.393, C14 1.385, H26 1.081

Double bonds: C2=O3, C4=C5, C7=O8
Aromatic bonds: C10:C11, C10:C15, C11:C12, C12:C13, C13:C14, C14:C15

C6 [C@@H]: H20, C7, O9 clockwise seen from C5
C4=C5 Z: C2 and C6 on the same side

FCOCF

F1: at (-1.149, -0.383, -1.454)
C2: at (-0.070, 0.393, -1.091)
O3: at (0.742, -0.303, -0.211)
C4: at (0.200, -0.446, 1.054)
F5: at (0.221, 0.761, 1.718)
H6: at (-0.463, 1.304, -0.644)
H7: at (0.522, 0.590, -1.979)
H8: at (0.833, -1.142, 1.593)
H9: at (-0.837, -0.773, 1.015)

Bonds of each atom but hydrogen, with their lengths:
F1: C2 1.378
C2: F1 1.378, O3 1.385, H6 1.088, H7 1.085
O3: C2 1.385, C4 1.384
C4: O3 1.384, F5 1.378, H8 1.084, H9 1.088
F5: C4 1.378